# Reaction enthalpies from bond strengths (computed, gas phase, 298.15 K, bond dissociation enthalpies in kcal/mol, machine-learned potential, ±0.5 kcal/mol)

CCc1ccc(S)o1 + ClCl → Cl + CCc1cc(Cl)c(S)o1: ΔH -26.4 kcal/mol
  broken: H-C in CCc1ccc(S)o1 120.1, Cl-Cl in ClCl 57.8
  formed: H-Cl in Cl 103.0, C-Cl in CCc1cc(Cl)c(S)o1 101.3